Conformers of C[Si](C)(C)c1c(B(O)O/C=N/O)c[nH]c1NC(=O)c1cccnc1 (calculated, gas phase, atoms numbered as in the SMILES, hydrogens last, ±0.004 eV):

conformer: shape | energy above the lowest (eV)
- 1: C1-Si2-C5-C6 -64°; C5-C6-B7-O8 1°; C6-B7-O8-H34 179°; C6-B7-O9-C10 -179°; B7-O9-C10-N11 0°; hydrogen bond O8-H···N11 1.89 Å; hydrogen bond N14-H···O18 1.97 Å | 0.000
- 2: C1-Si2-C5-C6 61°; C5-C6-B7-O8 -179°; C6-B7-O8-H34 -180°; C6-B7-O9-C10 180°; B7-O9-C10-N11 0°; hydrogen bond O8-H···N11 1.91 Å; hydrogen bond N14-H···O18 1.97 Å | 0.034
- 3: C1-Si2-C5-C6 -174°; C5-C6-B7-O8 171°; C6-B7-O8-H34 -4°; C6-B7-O9-C10 178°; B7-O9-C10-N11 -179°; hydrogen bond N14-H···O18 1.95 Å | 0.150
- 4: C1-Si2-C5-C6 66°; C5-C6-B7-O8 172°; C6-B7-O8-H34 -3°; C6-B7-O9-C10 179°; B7-O9-C10-N11 -179°; hydrogen bond N14-H···O18 1.95 Å | 0.175
- 5: C1-Si2-C5-C6 161°; C5-C6-B7-O8 40°; C6-B7-O8-H34 6°; C6-B7-O9-C10 30°; B7-O9-C10-N11 43°; hydrogen bond N14-H···O18 1.98 Å | 0.357